Calculated isomers (isolated molecules, 298.15 K, machine-learned potential, ±0.2 kcal/mol)

C10H11NO2

isomer: enthalpy above the lowest of these (kcal/mol)
- c1ccc(O[C@H]2N[C@@H]2[C@H]2CO2)cc1: 0.7
- c1ccc(O[C@H]2N[C@@H]2[C@@H]2CO2)cc1: 0.0
- c1ccc(O[C@H]2N[C@H]2[C@@H]2CO2)cc1: 1.9
- c1ccc(O[C@H]2N[C@H]2[C@H]2CO2)cc1: 1.6

C3H9NSi

- N/C=C\C[SiH3]: 0.0
- N/C=C/C[SiH3]: 1.0

C8H13O2P

- CP(C)CC(=O)/C=C\[C@H]1CO1: 1.1
- CP(C)CC(=O)/C=C/[C@H]1CO1: 0.0